Reaction energies (computed, gas phase, 298.15 K, ±0.03 eV)

reaction: type, heat of reaction (eV), ΔG (eV)
Sc1ccc2c(n1)NCC2 + ClCl -> Sc1ccc2c(n1)NC(Cl)C2 + Cl: chlorination of a saturated carbon, -1.477, -1.454
Sc1ccc2c(n1)NCC2 + O[N+](=O)[O-] -> O=[N+]([O-])c1cc(S)nc2c1CCN2 + O: nitration of the aromatic ring with nitric acid, -1.266, -1.207
Sc1ccc2c(n1)NCC2 + ClCl -> Sc1nc2c(cc1Cl)CCN2 + Cl: chlorination of the aromatic ring, -1.223, -1.191
Sc1ccc2c(n1)NCC2 + ClCl -> Sc1cc(Cl)c2c(n1)NCC2 + Cl: chlorination of the aromatic ring, -1.314, -1.295
Sc1ccnnn1 + O[N+](=O)[O-] -> O=[N+]([O-])c1cc(S)nnn1 + O: nitration of the aromatic ring with nitric acid, -1.001, -0.945
Sc1ccnnn1 + ClCl -> Sc1cc(Cl)nnn1 + Cl: chlorination of the aromatic ring, -1.245, -1.225
Sc1ccnnn1 + ClCl -> Sc1nnncc1Cl + Cl: chlorination of the aromatic ring, -1.201, -1.174
Sc1ccnnn1 + O[N+](=O)[O-] -> O=[N+]([O-])c1cnnnc1S + O: nitration of the aromatic ring with nitric acid, -0.999, -0.928
Sc1cn[nH]c1 + O[N+](=O)[O-] -> O=[N+]([O-])c1n[nH]cc1S + O: nitration of the aromatic ring with nitric acid, -1.091, -1.022
Sc1cn[nH]c1 + O[N+](=O)[O-] -> O=[N+]([O-])c1[nH]ncc1S + O: nitration of the aromatic ring with nitric acid, -1.149, -1.073
Sc1cn[nH]n1 + ClCl -> Sc1n[nH]nc1Cl + Cl: chlorination of the aromatic ring, -1.136, -1.111
Sc1cn[nH]n1 + O[N+](=O)[O-] -> O=[N+]([O-])c1n[nH]nc1S + O: nitration of the aromatic ring with nitric acid, -1.034, -0.949
Sc1cnncn1 + O[N+](=O)[O-] -> O=[N+]([O-])c1nncnc1S + O: nitration of the aromatic ring with nitric acid, -0.910, -0.849
Sc1cnncn1 + O[N+](=O)[O-] -> O=[N+]([O-])c1nncc(S)n1 + O: nitration of the aromatic ring with nitric acid, -0.917, -0.862
Sc1cnncn1 + ClCl -> Sc1ncnnc1Cl + Cl: chlorination of the aromatic ring, -1.249, -1.218
Sc1cnncn1 + ClCl -> Sc1cnnc(Cl)n1 + Cl: chlorination of the aromatic ring, -1.230, -1.207
Sc1nc[nH]n1 + ClCl -> Sc1n[nH]c(Cl)n1 + Cl: chlorination of the aromatic ring, -1.130, -1.106
Sc1nc[nH]n1 + O[N+](=O)[O-] -> O=[N+]([O-])c1nc(S)n[nH]1 + O: nitration of the aromatic ring with nitric acid, -0.932, -0.877
Sc1ncc2ccccc2n1 + ClCl -> Sc1ncc2ccc(Cl)cc2n1 + Cl: chlorination of the aromatic ring, -1.255, -1.235
Sc1ncc2ccccc2n1 + O[N+](=O)[O-] -> O=[N+]([O-])c1nc(S)nc2ccccc12 + O: nitration of the aromatic ring with nitric acid, -1.057, -1.009
Sc1ncc2ccccc2n1 + ClCl -> Sc1ncc2cccc(Cl)c2n1 + Cl: chlorination of the aromatic ring, -1.179, -1.158
Sc1ncc2ccccc2n1 + O[N+](=O)[O-] -> O=[N+]([O-])c1cccc2cnc(S)nc12 + O: nitration of the aromatic ring with nitric acid, -1.003, -0.952
Sc1nnc[nH]1 + ClCl -> Sc1nnc(Cl)[nH]1 + Cl: chlorination of the aromatic ring, -1.116, -1.097
Sc1nnc[nH]1 + O[N+](=O)[O-] -> O=[N+]([O-])c1nnc(S)[nH]1 + O: nitration of the aromatic ring with nitric acid, -0.971, -0.909